**Acidities (computed, gas phase, 298.15 K, machine-learned potential, ±0.03 eV)**

CC(=O)C1(C)CC(OCCC(N)=O)SCC1N:

| ion formed | atom | deprotonation enthalpy (eV) |
| --- | --- | --- |
| [CH2-]C(=O)C1(C)CC(OCCC(N)=O)SCC1N | C | 15.057 |
| CC(=O)C1(C)CC(OCCC([NH-])=O)SCC1N | N | 15.395 |
| CC(=O)C1(C)CC(OC[CH-]C(N)=O)SCC1N | C | 15.670 |
| CC(=O)C1(C)CC(OCCC(N)=O)SCC1[NH-] | N | 16.228 |

O=C(O)C1CN(C(F)(F)F)CCO1:

| ion formed | atom | deprotonation enthalpy (eV) |
| --- | --- | --- |
| O=C([O-])C1CN(C(F)(F)F)CCO1 | O | 14.539 |
| O=C(O)[C-]1CN(C(F)(F)F)CCO1 | C | 15.629 |

CP(C)C1(S(=O)(=O)NCCCc2nnon2)CCNCN1:

| ion formed | atom | deprotonation enthalpy (eV) |
| --- | --- | --- |
| CP(C)C1(S(=O)(=O)[N-]CCCc2nnon2)CCNCN1 | N | 14.478 |

C#CCOCOCC=C:

| ion formed | atom | deprotonation enthalpy (eV) |
| --- | --- | --- |
| [C-]#CCOCOCC=C | C | 16.144 |

CSc1nc(C(F)(F)F)c(P(C)C)cc1NC(C)=O:

| ion formed | atom | deprotonation enthalpy (eV) |
| --- | --- | --- |
| CSc1nc(C(F)(F)F)c(P(C)C)cc1[N-]C(C)=O | N | 14.420 |
| [CH2-]C(=O)Nc1cc(P(C)C)c(C(F)(F)F)nc1SC | C | 15.392 |

CC(CCCc1ccccc1)OP(=O)(O)O:

| ion formed | atom | deprotonation enthalpy (eV) |
| --- | --- | --- |
| CC(CCCc1ccccc1)OP(=O)([O-])O | O | 14.100 |

O=C(CC1CSCN1)c1ccccc1Cl:

| ion formed | atom | deprotonation enthalpy (eV) |
| --- | --- | --- |
| O=C([CH-]C1CSCN1)c1ccccc1Cl | C | 15.011 |